## Isomers, calculated (isolated molecules, 298.15 K)

### C10H9N3O3S (±1.1 kJ/mol)

| isomer | relative enthalpy (kJ/mol) |
| --- | --- |
| NS(=O)(=O)c1cccc2c(/C=N/O)nccc12 | 0 |
| NS(=O)(=O)c1cccc2c(/C=N\O)nccc12 | 4 |

### C5H12NO2P (±0.8 kJ/mol)

| isomer | relative enthalpy (kJ/mol) |
| --- | --- |
| CP(C)C/C(CO)=N\O | 0 |
| CP(C)C/C(CO)=N/O | 1 |

### C17H20N2O4S (±1.4 kJ/mol)

| isomer | relative enthalpy (kJ/mol) |
| --- | --- |
| COC(=O)[C@]12CC[C@@H](C#Cc3cnccn3)C[C@]1(S(C)(=O)=O)CC2 | 79 |
| COC(=O)[C@]12CC[C@H](C#Cc3cnccn3)C[C@@]1(S(C)(=O)=O)CC2 | 0 |
| COC(=O)[C@]12CC[C@H](C#Cc3cnccn3)C[C@]1(S(C)(=O)=O)CC2 | 71 |
| COC(=O)[C@]12CC[C@@H](C#Cc3cnccn3)C[C@@]1(S(C)(=O)=O)CC2 | 2 |

### C5H9BrO2 (±1.5 kJ/mol)

| isomer | relative enthalpy (kJ/mol) |
| --- | --- |
| COC[C@H](O)/C=C\Br | 42 |
| OCC[C@H](O)/C=C\Br | 0 |
| COC/C=C/OCBr | 77 |

### C19H29NOS (±1.3 kJ/mol)

| isomer | relative enthalpy (kJ/mol) |
| --- | --- |
| c1ccc(NC[C@H]2CCCC[C@@H]2OC[C@H]2CCCCS2)cc1 | 10 |
| c1ccc(NC[C@H]2CCCC[C@H]2OC[C@@H]2CCCCS2)cc1 | 6 |
| c1ccc(NC[C@H]2CCCC[C@H]2OC[C@H]2CCCCS2)cc1 | 0 |

### C8H11NO2 (±2 kJ/mol)

| isomer | relative enthalpy (kJ/mol) |
| --- | --- |
| CC(=O)N/C=C/C=C/C=C/O | 0 |
| C=CCc1cc(CCO)no1 | 110 |
| NC[C@H](C=O)Cc1ccco1 | 14 |